Bonds broken and formed, computed (gas phase, 298.15 K, bond dissociation enthalpies in kJ/mol, machine-learned potential, ±2 kJ/mol)

ClCCOc1ccccc1 + N -> NCCOc1ccccc1 + Cl; broken C-Cl in ClCCOc1ccccc1 354, N-H in N 449; formed C-N in NCCOc1ccccc1 365, Cl-H in Cl 431; ΔH 803 - 796 = 7 kJ/mol